Bond dissociation enthalpies of CC=CC(=O)CCl, calculated (isolated molecules, 298.15 K, ±1.8 kJ/mol)

bond: radicals formed; bond dissociation enthalpy (kJ/mol)
- C-H: CC=[C]C(=O)CCl + [H] (hydrogen atom); 457
- C-H: C[C]=CC(=O)CCl + [H] (hydrogen atom); 452
- C-C: [CH3] (methyl radical) + [CH]=CC(=O)CCl; 432
- C-C: [CH]=CC + O=[C]CCl; 406
- C-H: CC=CC(=O)[CH]Cl + [H] (hydrogen atom); 374
- C-H: [CH2]C=CC(=O)CCl + [H] (hydrogen atom); 353
- C-C: CC=C[C]=O + [CH2]Cl; 330
- C-Cl: [CH2]C(=O)C=CC + [Cl] (chlorine atom); 317